**Calculated vibrations (isolated molecules, harmonic)**

**CP(C)c1[nH]nc2c1C[C@H]2F, C7H10FN2P**

Vibrational wavenumbers, cm⁻¹: 22, 66, 102, 133, 191, 202, 210, 242, 282, 304, 354, 395, 472, 562, 588, 667, 690, 695, 728, 741, 780, 833, 877, 892, 918, 974, 984, 1047, 1097, 1119, 1141, 1167, 1197, 1218, 1253, 1318, 1332, 1364, 1438, 1452, 1465, 1466, 1468, 1476, 1480, 1497, 1573, 3030, 3033, 3073, 3100, 3120, 3120, 3134, 3134, 3135, 3652
Zero-point energy: 102.9 kcal/mol
Entropy at 298.15 K (vibrations below 60 cm^-1 counted as 60): 440.2 J/(mol K)
Rotational constants (GHz): 1.886, 0.575, 0.511

**CP(C)c1[nH]nnc1Cl, C4H7ClN3P**

Vibrational wavenumbers, cm⁻¹: 56, 119, 132, 194, 202, 222, 243, 275, 326, 352, 486, 522, 625, 692, 700, 731, 732, 836, 896, 925, 977, 1003, 1098, 1116, 1198, 1276, 1306, 1321, 1336, 1440, 1464, 1472, 1477, 1483, 1538, 3039, 3041, 3129, 3130, 3139, 3140, 3641
Zero-point energy: 72.9 kcal/mol
Entropy at 298.15 K (vibrations below 60 cm^-1 counted as 60): 408.2 J/(mol K)
Rotational constants (GHz): 1.556, 1.042, 0.747

**CP(C)c1[nH]nnc1S(=O)(=O)[C@H]1CC[C@H]2CS[C@H](CN)O[C@]21NN, C12H23N6O3PS2**

Vibrational wavenumbers, cm⁻¹: 18, 32, 49, 60, 71, 77, 98, 112, 128, 134, 172, 179, 187, 201, 211, 216, 226, 230, 233, 245, 258, 268, 279, 283, 299, 308, 338, 351, 373, 378, 400, 427, 434, 448, 464, 490, 516, 543, 572, 604, 605, 660, 684, 688, 710, 727, 732, 756, 762, 771, 788, 830, 835, 874, 886, 888, 898, 926, 931, 941, 960, 974, 977, 1003, 1013, 1032, 1044, 1060, 1081, 1089, 1094, 1111, 1118, 1133, 1164, 1165, 1176, 1194, 1212, 1213, 1222, 1254, 1264, 1274, 1279, 1292, 1313, 1314, 1318, 1322, 1334, 1335, 1353, 1365, 1370, 1376, 1385, 1392, 1404, 1434, 1465, 1471, 1471, 1487, 1488, 1492, 1496, 1502, 1507, 1535, 1664, 1692, 3021, 3034, 3035, 3054, 3062, 3065, 3067, 3067, 3093, 3101, 3109, 3116, 3121, 3126, 3127, 3131, 3152, 3474, 3481, 3488, 3569, 3586, 3653
Zero-point energy: 239.1 kcal/mol
Entropy at 298.15 K (vibrations below 60 cm^-1 counted as 60): 690.4 J/(mol K)
Rotational constants (GHz): 0.324, 0.173, 0.147

**CP(C)c1[nH]nnc1S(=O)(=O)[C@H]1CC[C@@H]2CS[C@H](CN)O[C@@]21NN, C12H23N6O3PS2**

Vibrational wavenumbers, cm⁻¹: 29, 32, 46, 55, 68, 81, 102, 108, 123, 145, 160, 168, 172, 180, 183, 199, 203, 217, 237, 239, 257, 261, 278, 288, 295, 299, 318, 336, 345, 357, 376, 411, 442, 460, 496, 523, 548, 573, 606, 622, 663, 666, 694, 699, 709, 729, 736, 741, 749, 757, 782, 835, 843, 843, 854, 871, 898, 924, 930, 941, 957, 983, 984, 1015, 1018, 1045, 1053, 1072, 1092, 1092, 1104, 1107, 1116, 1140, 1168, 1177, 1184, 1196, 1210, 1222, 1232, 1248, 1266, 1284, 1299, 1301, 1304, 1308, 1316, 1321, 1325, 1332, 1337, 1341, 1364, 1368, 1371, 1385, 1434, 1438, 1461, 1466, 1474, 1483, 1488, 1494, 1502, 1502, 1509, 1534, 1657, 1698, 2989, 3036, 3037, 3041, 3056, 3066, 3070, 3075, 3086, 3102, 3112, 3114, 3123, 3128, 3140, 3144, 3152, 3458, 3509, 3551, 3560, 3599, 3629
Zero-point energy: 239.1 kcal/mol
Entropy at 298.15 K (vibrations below 60 cm^-1 counted as 60): 697.2 J/(mol K)
Rotational constants (GHz): 0.374, 0.132, 0.128

**CP(C)c1c(B(O)O)ccc2ccccc12, C12H14BO2P**

Vibrational wavenumbers, cm⁻¹: 35, 53, 66, 77, 111, 123, 150, 158, 172, 212, 215, 264, 274, 297, 357, 386, 424, 427, 498, 507, 533, 539, 549, 584, 644, 666, 674, 683, 697, 728, 759, 798, 825, 832, 836, 871, 872, 897, 927, 963, 975, 988, 1000, 1001, 1016, 1036, 1047, 1132, 1162, 1171, 1188, 1233, 1278, 1322, 1330, 1335, 1354, 1387, 1397, 1416, 1456, 1466, 1468, 1476, 1478, 1500, 1541, 1590, 1635, 1665, 3038, 3039, 3120, 3123, 3134, 3136, 3165, 3175, 3184, 3187, 3204, 3252, 3845, 3893
Zero-point energy: 149.0 kcal/mol
Entropy at 298.15 K (vibrations below 60 cm^-1 counted as 60): 530.9 J/(mol K)
Rotational constants (GHz): 0.703, 0.395, 0.286

**CP(C)c1c(C(=O)O)cn(CCO)c1C(F)(F)F, C10H13F3NO3P**

Vibrational wavenumbers, cm⁻¹: 16, 35, 52, 60, 77, 84, 128, 145, 156, 160, 189, 193, 196, 201, 235, 258, 285, 292, 308, 313, 353, 389, 421, 436, 497, 528, 557, 569, 580, 638, 647, 683, 689, 720, 732, 741, 785, 791, 834, 848, 892, 894, 928, 953, 977, 1042, 1080, 1085, 1107, 1163, 1179, 1195, 1200, 1204, 1257, 1297, 1312, 1325, 1328, 1389, 1398, 1412, 1423, 1446, 1449, 1461, 1474, 1483, 1492, 1502, 1512, 1531, 1568, 1795, 3039, 3039, 3051, 3094, 3118, 3119, 3120, 3153, 3156, 3164, 3274, 3783, 3830
Zero-point energy: 145.1 kcal/mol
Entropy at 298.15 K (vibrations below 60 cm^-1 counted as 60): 593.4 J/(mol K)
Rotational constants (GHz): 0.467, 0.335, 0.228